**Conformers of C[C@@H](Cl)[C@@H](O)Cc1ccc([C@H](C)C(C)(C)C)cc1, calculated (isolated molecules, atoms numbered as in the SMILES, hydrogens last, ±0.4 kJ/mol)**

conformer: shape | energy above the lowest (kJ/mol)
1: C1-C2-C4-O5 -58°; C2-C4-O5-H24 -57°; C2-C4-C6-C7 60°; C4-C6-C7-C8 -108°; C9-C10-C11-C12 -132° | 0.0
2: C1-C2-C4-O5 55°; C2-C4-O5-H24 171°; C2-C4-C6-C7 -177°; C4-C6-C7-C8 95°; C9-C10-C11-C12 -136° | 0.8
3: C1-C2-C4-O5 56°; C2-C4-O5-H24 169°; C2-C4-C6-C7 -177°; C4-C6-C7-C8 100°; C9-C10-C11-C12 46° | 0.9
4: C1-C2-C4-O5 167°; C2-C4-O5-H24 60°; C2-C4-C6-C7 66°; C4-C6-C7-C8 63°; C9-C10-C11-C12 46° | 6.2